# Computed conformers (isolated molecules, atoms numbered as in the SMILES, hydrogens last, ±0.1 kcal/mol)

## C=C(C)[C@@H]1CC[C@H](c2ccc(N)cc2)C1

conformer: shape | relative energy (kcal/mol)
- 1: C1-C2-C4-C5 120°; C6-C7-C8-C9 119°; C10-C11-N12-H29 157° | 0.00
- 2: C1-C2-C4-C5 120°; C6-C7-C8-C9 122°; C10-C11-N12-H29 -155° | 0.03
- 3: C1-C2-C4-C5 -122°; C6-C7-C8-C9 123°; C10-C11-N12-H29 -155° | 0.17
- 4: C1-C2-C4-C5 -1°; C6-C7-C8-C9 130°; C10-C11-N12-H29 -155° | 0.31
- 5: C1-C2-C4-C5 -125°; C6-C7-C8-C9 125°; C10-C11-N12-H29 26° | 0.41

## CC(C)Sc1ccc([N+](=O)[O-])c(/N=C\c2n[nH]c(S)n2)c1

- 1: C1-C2-S4-C5 62°; C2-S4-C5-C6 -154°; C7-C8-N9-O10 153°; C8-C12-N13-C14 102°; N13-C14-C15-N16 -178° | 0.00
- 2: C1-C2-S4-C5 -69°; C2-S4-C5-C6 167°; C7-C8-N9-O10 157°; C8-C12-N13-C14 93°; N13-C14-C15-N16 -177° | 0.63
- 3: C1-C2-S4-C5 -61°; C2-S4-C5-C6 95°; C7-C8-N9-O10 29°; C8-C12-N13-C14 -103°; N13-C14-C15-N16 -179° | 0.63
- 4: C1-C2-S4-C5 -177°; C2-S4-C5-C6 56°; C7-C8-N9-O10 154°; C8-C12-N13-C14 98°; N13-C14-C15-N16 180° | 1.09
- 5: C1-C2-S4-C5 -64°; C2-S4-C5-C6 90°; C7-C8-N9-O10 151°; C8-C12-N13-C14 97°; N13-C14-C15-N16 -179° | 1.76

## O=C(c1nnn(C(=O)OC2CC2)c1F)[C@@H]1C[C@@H]2CCC[C@@H]2O1

- 1: O1-C2-C3-N4 178°; N5-N6-C7-O8 -178°; N6-C7-O9-C10 -178°; C7-O9-C10-C11 160°; O1-C2-C15-C16 103° | 0.00
- 2: O1-C2-C3-N4 -179°; N5-N6-C7-O8 176°; N6-C7-O9-C10 177°; C7-O9-C10-C11 -91°; O1-C2-C15-C16 104° | 0.02
- 3: O1-C2-C3-N4 -167°; N5-N6-C7-O8 -176°; N6-C7-O9-C10 -177°; C7-O9-C10-C11 159°; O1-C2-C15-C16 3° | 0.42
- 4: O1-C2-C3-N4 17°; N5-N6-C7-O8 -174°; N6-C7-O9-C10 -176°; C7-O9-C10-C11 158°; O1-C2-C15-C16 -15° | 1.26
- 5: O1-C2-C3-N4 15°; N5-N6-C7-O8 174°; N6-C7-O9-C10 178°; C7-O9-C10-C11 -94°; O1-C2-C15-C16 -15° | 1.29

## O=C(c1nnn(C(=O)OC2CC2)c1F)[C@@H]1C[C@H]2CCC[C@@H]2O1

- 1: O1-C2-C3-N4 -178°; N5-N6-C7-O8 -171°; N6-C7-O9-C10 -177°; C7-O9-C10-C11 91°; O1-C2-C15-C16 96° | 0.00
- 2: O1-C2-C3-N4 180°; N5-N6-C7-O8 172°; N6-C7-O9-C10 177°; C7-O9-C10-C11 -162°; O1-C2-C15-C16 97° | 0.01
- 3: O1-C2-C3-N4 -169°; N5-N6-C7-O8 172°; N6-C7-O9-C10 176°; C7-O9-C10-C11 -93°; O1-C2-C15-C16 6° | 0.18
- 4: O1-C2-C3-N4 -178°; N5-N6-C7-O8 -3°; N6-C7-O9-C10 177°; C7-O9-C10-C11 -91°; O1-C2-C15-C16 97° | 0.67
- 5: O1-C2-C3-N4 -179°; N5-N6-C7-O8 10°; N6-C7-O9-C10 -177°; C7-O9-C10-C11 92°; O1-C2-C15-C16 98° | 0.69

## O=C(c1nnn(C(=O)OC2CC2)c1F)[C@@H]1C[C@H]2CCC[C@H]2O1

- 1: O1-C2-C3-N4 164°; N5-N6-C7-O8 174°; N6-C7-O9-C10 177°; C7-O9-C10-C11 -90°; O1-C2-C15-C16 -107° | 0.00
- 2: O1-C2-C3-N4 -179°; N5-N6-C7-O8 177°; N6-C7-O9-C10 178°; C7-O9-C10-C11 -161°; O1-C2-C15-C16 103° | 0.04
- 3: O1-C2-C3-N4 178°; N5-N6-C7-O8 179°; N6-C7-O9-C10 -178°; C7-O9-C10-C11 158°; O1-C2-C15-C16 98° | 0.13
- 4: O1-C2-C3-N4 177°; N5-N6-C7-O8 170°; N6-C7-O9-C10 177°; C7-O9-C10-C11 -93°; O1-C2-C15-C16 100° | 0.14
- 5: O1-C2-C3-N4 177°; N5-N6-C7-O8 -6°; N6-C7-O9-C10 178°; C7-O9-C10-C11 -161°; O1-C2-C15-C16 97° | 0.84

## C=CCBCC(=O)OC

- 1: C1-C2-C3-B4 94°; C2-C3-B4-C5 -100°; C3-B4-C5-C6 18°; B4-C5-C6-O7 -64°; C5-C6-O8-C9 -179° | 0.00
- 2: C1-C2-C3-B4 -75°; C2-C3-B4-C5 102°; C3-B4-C5-C6 -134°; B4-C5-C6-O7 100°; C5-C6-O8-C9 177° | 0.44
- 3: C1-C2-C3-B4 74°; C2-C3-B4-C5 84°; C3-B4-C5-C6 -132°; B4-C5-C6-O7 97°; C5-C6-O8-C9 177° | 0.52
- 4: C1-C2-C3-B4 75°; C2-C3-B4-C5 85°; C3-B4-C5-C6 -139°; B4-C5-C6-O7 -82°; C5-C6-O8-C9 -177° | 0.85
- 5: C1-C2-C3-B4 -94°; C2-C3-B4-C5 104°; C3-B4-C5-C6 -169°; B4-C5-C6-O7 -92°; C5-C6-O8-C9 -177° | 0.97